# Acidities (calculated, isolated molecules, 298.15 K, machine-learned potential, ±2 kJ/mol)

## C[Si](C)(C)COC1CCNCC1N

ion formed	atom	deprotonation enthalpy (kJ/mol)
C[Si](C)(C)COC1CC[N-]CC1N	N	1610.7
C[Si](C)(C)COC1CCNCC1[NH-]	N	1614.7

## c1coc(C2NC2c2ccco2)c1

ion formed	atom	deprotonation enthalpy (kJ/mol)
c1coc(C2[N-]C2c2ccco2)c1	N	1554.4

## NC(=O)c1cc(-c2ccccc2)[nH]n1

ion formed	atom	deprotonation enthalpy (kJ/mol)
NC(=O)c1cc(-c2ccccc2)[n-]n1	N	1403.0
[NH-]C(=O)c1cc(-c2ccccc2)[nH]n1	N	1514.5

## C#CC1NC1C(=C)C

ion formed	atom	deprotonation enthalpy (kJ/mol)
[C-]#CC1NC1C(=C)C	C	1553.7
C#CC1[N-]C1C(=C)C	N	1570.2